**Conformers of C[C@@H](C(=O)c1nnco1)C(F)(F)CCO, calculated (isolated molecules, atoms numbered as in the SMILES, hydrogens last, from a machine-learned potential, ±0.4 kJ/mol)**

| conformer | shape | energy above the lowest (kJ/mol) |
| --- | --- | --- |
| 1 | C1-C2-C3-O4 92°; C2-C3-C5-N6 -3°; C1-C2-C10-F11 68°; C2-C10-C13-C14 -54°; C10-C13-C14-O15 74° | 0.0 |
| 2 | C1-C2-C3-O4 82°; C2-C3-C5-N6 1°; C1-C2-C10-F11 54°; C2-C10-C13-C14 61°; C10-C13-C14-O15 -79° | 6.0 |
| 3 | C1-C2-C3-O4 45°; C2-C3-C5-N6 9°; C1-C2-C10-F11 70°; C2-C10-C13-C14 -174°; C10-C13-C14-O15 78° | 6.3 |
| 4 | C1-C2-C3-O4 36°; C2-C3-C5-N6 11°; C1-C2-C10-F11 -51°; C2-C10-C13-C14 -174°; C10-C13-C14-O15 79° | 9.0 |
| 5 | C1-C2-C3-O4 35°; C2-C3-C5-N6 10°; C1-C2-C10-F11 -174°; C2-C10-C13-C14 170°; C10-C13-C14-O15 -81° | 9.9 |